Calculated bonds broken and formed (isolated molecules, 298.15 K, bond dissociation enthalpies in kJ/mol, from a machine-learned potential, ±2 kJ/mol)

CSc1cccc(CCBr)c1 + [H][H] -> CCc1cccc(SC)c1 + Br: ΔH -54.8 kJ/mol
  broken: C-Br in CSc1cccc(CCBr)c1 300.0, H-H in [H][H] 435.4
  formed: C-H in CCc1cccc(SC)c1 425.5, Br-H in Br 364.7